Conformers of CC[C@H](C#N)CN, computed (gas phase, atoms numbered as in the SMILES, hydrogens last, from a machine-learned potential, ±0.4 kJ/mol):

| conformer | shape | relative energy (kJ/mol) |
| --- | --- | --- |
| 1 | C1-C2-C3-C4 -61°; C2-C3-C6-N7 180°; C3-C6-N7-H16 59° | 0.00 |
| 2 | C1-C2-C3-C4 -60°; C2-C3-C6-N7 -176°; C3-C6-N7-H16 174° | 0.13 |
| 3 | C1-C2-C3-C4 -61°; C2-C3-C6-N7 64°; C3-C6-N7-H16 60° | 1.34 |
| 4 | C1-C2-C3-C4 -178°; C2-C3-C6-N7 57°; C3-C6-N7-H16 -174° | 3.09 |
| 5 | C1-C2-C3-C4 -62°; C2-C3-C6-N7 -66°; C3-C6-N7-H16 -78° | 3.52 |